**Bond dissociation enthalpies (computed, isolated molecules, 298.15 K, machine-learned potential, ±3 kJ/mol)**

CC(=O)c1nnc(CCC2Cc3cnoc3CCO2)[nH]1

bond	radicals formed	bond dissociation enthalpy (kJ/mol)
C-C	[CH2]c1nnc(C(C)=O)[nH]1 + [CH2]C1Cc2cnoc2CCO1	345.7
C-H	CC(=O)c1nnc(CCC2Cc3cnoc3[CH]CO2)[nH]1 + hydrogen atom, [H]	369.3
C-H	CC(=O)c1nnc(CCC2[CH]c3cnoc3CCO2)[nH]1 + hydrogen atom, [H]	374.8
C-C	methyl radical, [CH3] + O=[C]c1nnc(CCC2Cc3cnoc3CCO2)[nH]1	376.0
C-C	[CH2]Cc1nnc(C(C)=O)[nH]1 + [CH]1Cc2cnoc2CCO1	380.6
C-H	CC(=O)c1nnc([CH]CC2Cc3cnoc3CCO2)[nH]1 + hydrogen atom, [H]	387.5
C-H	[CH2]C(=O)c1nnc(CCC2Cc3cnoc3CCO2)[nH]1 + hydrogen atom, [H]	397.0
C-H	CC(=O)c1nnc(CC[C]2Cc3cnoc3CCO2)[nH]1 + hydrogen atom, [H]	397.8
C-H	CC(=O)c1nnc(CCC2Cc3cnoc3C[CH]O2)[nH]1 + hydrogen atom, [H]	404.3
C-H	CC(=O)c1nnc(C[CH]C2Cc3cnoc3CCO2)[nH]1 + hydrogen atom, [H]	420.1
N-H	CC(=O)C1=NN=C(CCC2Cc3cnoc3CCO2)[N]1 + hydrogen atom, [H]	447.1
C-C	acetyl radical, C[C]=O + [c]1nnc(CCC2Cc3cnoc3CCO2)[nH]1	450.0
C-C	CC(=O)c1nn[c][nH]1 + [CH2]CC1Cc2cnoc2CCO1	479.0
C-H	CC(=O)c1nnc(CCC2Cc3[c]noc3CCO2)[nH]1 + hydrogen atom, [H]	487.7

BrC1C=CC=C1

bond	radicals formed	bond dissociation enthalpy (kJ/mol)
C-Br	bromine atom, [Br] + [CH]1C=CC=C1	213.2
C-H	Br[C]1C=CC=C1 + hydrogen atom, [H]	332.1
C-H	BrC1C=[C]C=C1 + hydrogen atom, [H]	484.7
C-H	BrC1[C]=CC=C1 + hydrogen atom, [H]	492.6

NC(NC(=O)c1ccccc1)C(F)(F)F

bond	radicals formed	bond dissociation enthalpy (kJ/mol)
C-N	amino radical, [NH2] + O=C(N[CH]C(F)(F)F)c1ccccc1	347.5
C-N	N[CH]C(F)(F)F + [NH]C(=O)c1ccccc1	369.7
C-H	N[C](NC(=O)c1ccccc1)C(F)(F)F + hydrogen atom, [H]	380.7
C-C	N[CH]NC(=O)c1ccccc1 + F[C](F)F	383.2
C-N	[NH]C(N)C(F)(F)F + O=[C]c1ccccc1	409.2
C-C	NC(N[C]=O)C(F)(F)F + phenyl radical, [c]1ccccc1	429.1
N-H	[NH]C(NC(=O)c1ccccc1)C(F)(F)F + hydrogen atom, [H]	432.8
N-H	NC([N]C(=O)c1ccccc1)C(F)(F)F + hydrogen atom, [H]	445.0
C-H	NC(NC(=O)c1[c]cccc1)C(F)(F)F + hydrogen atom, [H]	464.6
C-H	NC(NC(=O)c1c[c]ccc1)C(F)(F)F + hydrogen atom, [H]	472.7
C-H	NC(NC(=O)c1cc[c]cc1)C(F)(F)F + hydrogen atom, [H]	472.8
C-F	NC(NC(=O)c1ccccc1)[C](F)F + fluorine atom, [F]	533.8